**Bonds broken and formed, computed (gas phase, 298.15 K, bond dissociation enthalpies in kJ/mol, from a machine-learned potential, ±3 kJ/mol)**

N#Cc1ccc2c(C(F)(F)F)c[nH]c2c1 + ClCl (chlorine) → N#Cc1ccc2c(C(F)(F)F)c[nH]c2c1Cl + Cl (hydrogen chloride); broken C-H in N#Cc1ccc2c(C(F)(F)F)c[nH]c2c1 484, Cl-Cl in ClCl (chlorine) 242; formed C-Cl in N#Cc1ccc2c(C(F)(F)F)c[nH]c2c1Cl 412, H-Cl in Cl (hydrogen chloride) 431; ΔH 726 - 843 = -117 kJ/mol